Geometry, computed (isolated molecules, Å, at the energy minimum):

35
C14H18O3
O -2.5010 -2.4719 -0.9067
C -3.2161 -0.2237 -1.4312
C -3.6077 -1.6663 -1.2863
H 5.7324 0.6716 3.6739
H -4.4192 -1.7676 -0.5587
C 1.1629 0.6740 -0.2312
C -2.3402 0.0658 -2.6211
O 4.5440 1.2252 2.1563
C -0.0420 0.4779 -1.0433
C 2.0405 1.7573 -0.3970
H -0.2111 2.4398 -1.8421
H 5.0335 -0.6937 2.7763
C -0.6044 1.4346 -1.7922
H 3.8228 2.7475 0.2798
H -3.9482 -2.0703 -2.2407
H -2.9556 0.0826 -3.5213
H -3.0280 -2.6812 1.0847
C 2.5889 -0.1121 1.5855
H -1.9571 -1.3070 0.7326
C 3.4290 0.9810 1.4147
H 0.8201 -1.1048 0.9072
H 2.7836 -0.8559 2.3425
O -1.7086 1.3309 -2.5766
H 4.0243 0.2413 3.9070
C 1.4706 -0.2513 0.7631
C -2.1924 -2.3403 0.4660
H 1.8643 2.4819 -1.1800
H -3.2905 1.7412 -0.6781
H -1.5981 -0.7279 -2.7406
C 4.8391 0.3005 3.1831
H -4.2514 0.4638 0.2613
C -3.6073 0.7137 -0.5709
H -1.3268 -2.9687 0.6567
C 3.1484 1.9135 0.4123
H -0.4984 -0.5014 -0.9850

Structure: C=C(COC)CO/C=C/c1ccc(OC)cc1

35
C14H18O3
C 2.2484 -1.1298 -1.1618
H -5.2331 -1.3790 3.3971
C -3.3265 0.4818 0.6117
H 3.5812 2.0627 -1.3560
C -1.3748 -0.0460 1.9186
C -2.7563 -0.1155 1.7309
C -1.1221 1.2154 -0.1389
O -3.4538 -0.7819 2.6905
H 4.1528 0.8355 -3.2971
C 3.0490 0.0139 -1.7014
H 2.3151 -2.6170 1.7284
C 3.1361 1.2224 -0.8156
H 2.3311 -1.9971 -1.8266
C -4.8579 -0.8322 2.5385
H 0.4941 0.6570 1.1723
H -2.9582 1.5943 -1.1737
H -5.2895 0.1703 2.5281
C 3.6277 -0.0234 -2.9011
H 0.8745 -2.0843 0.8284
O 1.8541 1.5871 -0.3087
C -0.3384 1.9002 -1.1656
O 2.7183 -1.4457 0.1320
H -0.9022 2.3549 -1.9699
H -0.9506 -0.5099 2.7982
C 0.9912 2.0330 -1.2594
C 1.9092 -2.4288 0.7389
H 1.1901 -0.8419 -1.1074
C -0.5703 0.6091 1.0044
C -2.5056 1.1356 -0.3037
H -4.3907 0.4461 0.4375
H 1.4467 2.5377 -2.1051
H 1.9224 -3.3588 0.1619
H 3.5930 -0.9134 -3.5141
H -5.1389 -1.3560 1.6230
H 3.7335 1.0036 0.0659

Structure: C=C(COC)CO/C=C\c1ccc(OC)cc1

30
C9H17BO3
H -0.6848 -0.8313 2.0847
H 0.7632 -1.5696 2.7734
O -0.3154 0.9617 0.5343
H 0.7327 -4.0578 0.9156
H -1.7574 2.3112 0.8469
H 3.2810 -1.5181 0.6875
C 1.3653 -0.7273 0.2355
B -1.9038 3.8317 -1.3686
H 1.3969 1.2507 -0.5771
C 0.5297 -1.9334 0.6468
H -0.2274 2.3258 -1.8160
H -1.1963 -3.0239 -0.0461
C -1.0400 2.0069 0.0966
H 0.1812 0.1873 -1.3034
H -1.2478 4.2112 -3.1726
C -0.9557 2.6470 -1.0817
O -2.8037 4.2214 -0.4181
H -0.2593 -2.2968 -1.3515
C 0.6725 0.4619 -0.3655
O -1.8973 4.5317 -2.5483
H 2.1509 -3.1605 1.4352
H -1.3091 -1.2915 -0.3385
H -3.3307 4.9643 -0.7172
C 1.3721 -3.2082 0.6749
C -0.6267 -2.1406 -0.3358
C 2.6969 -0.6818 0.3354
H 1.8430 -3.3953 -0.2904
H 3.2395 0.2114 0.0571
C -0.0433 -1.7079 2.0532
H -0.6262 -2.5803 2.3537

Structure: C=C(CO/C=C/B(O)O)C(C)(C)C